# Reaction enthalpies from bond strengths, computed (gas phase, 298.15 K, bond dissociation enthalpies in kJ/mol, ±1.8 kJ/mol)

N=C=NCCN + methane (C) -> CCCN=C=N + ammonia (N); broken C-N in N=C=NCCN 366, C-H in methane (C) 438; formed C-C in CCCN=C=N 380, N-H in ammonia (N) 449; ΔH 804 - 829 = -25 kJ/mol

N=C=NCF + methane (C) -> CN=C=N + fluoromethane (CF); broken N-C in N=C=NCF 329, C-H in methane (C) 438; formed N-C in CN=C=N 307, C-H in fluoromethane (CF) 423; ΔH 767 - 730 = 37 kJ/mol

N=C=NCOc1ccccc1 + chlorine (ClCl) -> N=C=NC(Cl)Oc1ccccc1 + hydrogen chloride (Cl); broken C-H in N=C=NCOc1ccccc1 382, Cl-Cl in chlorine (ClCl) 242; formed C-Cl in N=C=NC(Cl)Oc1ccccc1 314, H-Cl in hydrogen chloride (Cl) 431; ΔH 624 - 745 = -121 kJ/mol